Bond dissociation enthalpy by substituent (calculated, isolated molecules, 298.15 K, machine-learned potential, ±0.5 kcal/mol)

substituent	molecule	product	bond dissociation enthalpy (kcal/mol)
dimethoxyphosphoryloxy	COP(=O)(OC)OC1CCCCC1	COP(=O)(OC)OC1C[CH]CCC1 + [H]	98.5
acetyl	CC(=O)C1CCCCC1	CC(=O)C1C[CH]CCC1 + [H]	98.7
ethyl	CCC1CCCCC1	CCC1C[CH]CCC1 + [H]	98.9
carbamoyl	NC(=O)C1CCCCC1	NC(=O)C1C[CH]CCC1 + [H]	98.9
azido	[N-]=[N+]=NC1CCCCC1	[N-]=[N+]=NC1C[CH]CCC1 + [H]	98.9
phosphonooxy	O=P(O)(O)OC1CCCCC1	O=P(O)(O)OC1C[CH]CCC1 + [H]	98.9
diazomethyl	[N-]=[N+]=CC1CCCCC1	[N-]=[N+]=CC1C[CH]CCC1 + [H]	98.9
vinyl	C=CC1CCCCC1	C=CC1C[CH]CCC1 + [H]	98.9
benzyl	c1ccc(CC2CCCCC2)cc1	[CH]1CCCC(Cc2ccccc2)C1 + [H]	98.9
hydroxy	OC1CCCCC1	OC1C[CH]CCC1 + [H]	98.9
aminomethyl	NCC1CCCCC1	NCC1C[CH]CCC1 + [H]	99.0
hydroxymethyl	OCC1CCCCC1	OCC1C[CH]CCC1 + [H]	99.0
H	C1CCCCC1	[CH]1CCCCC1 + [H]	99.0
methylperoxy	COOC1CCCCC1	COOC1C[CH]CCC1 + [H]	99.0
dimethylphosphoryl	CP(C)(=O)C1CCCCC1	CP(C)(=O)C1C[CH]CCC1 + [H]	99.0
methoxycarbonyl	COC(=O)C1CCCCC1	COC(=O)C1C[CH]CCC1 + [H]	99.0
nitrosooxy	O=NOC1CCCCC1	O=NOC1C[CH]CCC1 + [H]	99.1
acetamido	CC(=O)NC1CCCCC1	CC(=O)NC1C[CH]CCC1 + [H]	99.1
peroxycarboxy	O=C(OO)C1CCCCC1	O=C(OO)C1C[CH]CCC1 + [H]	99.2
cyano	N#CC1CCCCC1	N#CC1C[CH]CCC1 + [H]	99.3